Enthalpies of isomers, computed (gas phase, 298.15 K)

**C12H15BFNO4 (±0.3 kcal/mol)**

{"isomer": "O=C(N[C@H]1CCO[C@H](F)C1)c1cccc(B(O)O)c1", "relative_enthalpy_kcal_per_mol": 0.0}
{"isomer": "O=C(N[C@H]1CCO[C@@H](F)C1)c1cccc(B(O)O)c1", "relative_enthalpy_kcal_per_mol": 0.8}

**C7H14N2O (±0.2 kcal/mol)**

{"isomer": "ON[C@H]1CCC[C@H]2CN[C@H]21", "relative_enthalpy_kcal_per_mol": 0.0}
{"isomer": "ON[C@H]1CCC[C@@H]2CN[C@@H]21", "relative_enthalpy_kcal_per_mol": 0.7}
{"isomer": "ON[C@H]1CCC[C@H]2CN[C@@H]21", "relative_enthalpy_kcal_per_mol": 6.8}
{"isomer": "ON[C@H]1CCC[C@@H]2CN[C@H]21", "relative_enthalpy_kcal_per_mol": 7.0}

**C10H10BrNO (±0.6 kcal/mol)**

{"isomer": "O=C1C[C@H](Br)CN1c1ccccc1", "relative_enthalpy_kcal_per_mol": 0.0}
{"isomer": "O=C1[C@@H](Br)CC[C@H]1c1ccncc1", "relative_enthalpy_kcal_per_mol": 13.8}
{"isomer": "Cc1ccc([C@H]2NC(=O)[C@@H]2Br)cc1", "relative_enthalpy_kcal_per_mol": 14.8}
{"isomer": "O=C1C[C@H](c2ccccc2)CN1Br", "relative_enthalpy_kcal_per_mol": 21.3}
{"isomer": "COc1ccc(C[C@H](Br)C#N)cc1", "relative_enthalpy_kcal_per_mol": 27.8}

**C8H13N (±0.19 kcal/mol)**

{"isomer": "C=C(C)/C=C(\\N)C1CC1", "relative_enthalpy_kcal_per_mol": 0.0}
{"isomer": "C=C(C)/C=C(/N)C1CC1", "relative_enthalpy_kcal_per_mol": 2.9}

**C7H13NO2 (±0.2 kcal/mol)**

{"isomer": "NC[C@H]1CCC[C@@H]1C(=O)O", "relative_enthalpy_kcal_per_mol": 0.0}
{"isomer": "NC[C@H]1CCC[C@H]1C(=O)O", "relative_enthalpy_kcal_per_mol": 3.1}

**C13H14F2O (±0.3 kcal/mol)**

{"isomer": "C=C[C@H](O/C=C\\Cc1ccccc1)C(F)F", "relative_enthalpy_kcal_per_mol": 0.0}
{"isomer": "C=C[C@H](O/C=C/Cc1ccccc1)C(F)F", "relative_enthalpy_kcal_per_mol": 0.6}

**C20H37N3O (±0.3 kcal/mol)**

{"isomer": "O[C@H]1CCCC[C@H]2[C@@H](CN3CCCNC3)CCC[C@H]3CCCN[C@]312", "relative_enthalpy_kcal_per_mol": 0.0}
{"isomer": "O[C@H]1CCCC[C@H]2[C@H](CN3CCCNC3)CCC[C@@H]3CCCN[C@]312", "relative_enthalpy_kcal_per_mol": 8.2}
{"isomer": "O[C@H]1CCCC[C@H]2[C@H](CN3CCCNC3)CCC[C@@H]3CCCN[C@@]312", "relative_enthalpy_kcal_per_mol": 8.3}

**C9H15NO (±0.2 kcal/mol)**

{"isomer": "NC(=O)[C@@]12CCC[C@@H]1CCC2", "relative_enthalpy_kcal_per_mol": 0.0}
{"isomer": "NC(=O)[C@@]12CCC[C@H]1CCC2", "relative_enthalpy_kcal_per_mol": 11.6}